Bond dissociation enthalpy by substituent, calculated (gas phase, 298.15 K, ±0.02 eV):

substituent,molecule,product,bond dissociation enthalpy (eV)
tert-butyl,CC(C)(C)c1c[nH]c2cc(S)ccc12,CC(C)(C)c1c[nH]c2cc(S)c[c]c12 + [H],4.847
aminomethyl,NCc1c[nH]c2cc(S)ccc12,NCc1c[nH]c2cc(S)c[c]c12 + [H],4.879
phenyl,Sc1ccc2c(-c3ccccc3)c[nH]c2c1,Sc1c[c]c2c(-c3ccccc3)c[nH]c2c1 + [H],4.879
hydroxy,Oc1c[nH]c2cc(S)ccc12,Oc1c[nH]c2cc(S)c[c]c12 + [H],4.880
ethyl,CCc1c[nH]c2cc(S)ccc12,CCc1c[nH]c2cc(S)c[c]c12 + [H],4.888
amino,Nc1c[nH]c2cc(S)ccc12,Nc1c[nH]c2cc(S)c[c]c12 + [H],4.893
methyl,Cc1c[nH]c2cc(S)ccc12,Cc1c[nH]c2cc(S)c[c]c12 + [H],4.898
methoxy,COc1c[nH]c2cc(S)ccc12,COc1c[nH]c2cc(S)c[c]c12 + [H],4.937
mercapto,Sc1ccc2c(S)c[nH]c2c1,Sc1c[c]c2c(S)c[nH]c2c1 + [H],4.947
formyl,O=Cc1c[nH]c2cc(S)ccc12,O=Cc1c[nH]c2cc(S)c[c]c12 + [H],4.967
carboxy,O=C(O)c1c[nH]c2cc(S)ccc12,O=C(O)c1c[nH]c2cc(S)c[c]c12 + [H],4.976
nitro,O=[N+]([O-])c1c[nH]c2cc(S)ccc12,O=[N+]([O-])c1c[nH]c2cc(S)c[c]c12 + [H],4.991

substituent,molecule,product,bond dissociation enthalpy (eV)
hydroxymethyl,O=[N+]([O-])C1CN(CO)CCO1,O=[N+]([O-])C1CN(CO)C[CH]O1 + [H],4.153
bromo,O=[N+]([O-])C1CN(Br)CCO1,O=[N+]([O-])C1CN(Br)C[CH]O1 + [H],4.171
hydroxy,O=[N+]([O-])C1CN(O)CCO1,O=[N+]([O-])C1CN(O)C[CH]O1 + [H],4.218
H,O=[N+]([O-])C1CNCCO1,O=[N+]([O-])C1CNC[CH]O1 + [H],4.251
nitro,O=[N+]([O-])C1CN([N+](=O)[O-])CCO1,O=[N+]([O-])C1CN([N+](=O)[O-])C[CH]O1 + [H],4.273
methoxycarbonyl,COC(=O)N1CCOC([N+](=O)[O-])C1,COC(=O)N1C[CH]OC([N+](=O)[O-])C1 + [H],4.278
cyclopropyl,O=[N+]([O-])C1CN(C2CC2)CCO1,O=[N+]([O-])C1CN(C2CC2)C[CH]O1 + [H],4.286
methyl,CN1CCOC([N+](=O)[O-])C1,CN1C[CH]OC([N+](=O)[O-])C1 + [H],4.290
benzyl,O=[N+]([O-])C1CN(Cc2ccccc2)CCO1,O=[N+]([O-])C1CN(Cc2ccccc2)C[CH]O1 + [H],4.290
dimethylamino,CN(C)N1CCOC([N+](=O)[O-])C1,CN(C)N1C[CH]OC([N+](=O)[O-])C1 + [H],4.295
cyano,N#CN1CCOC([N+](=O)[O-])C1,N#CN1C[CH]OC([N+](=O)[O-])C1 + [H],4.310
carbamoyl,NC(=O)N1CCOC([N+](=O)[O-])C1,NC(=O)N1C[CH]OC([N+](=O)[O-])C1 + [H],4.324

substituent,molecule,product,bond dissociation enthalpy (eV)
vinyl,C=CC(C=O)CC#N,C=C[CH]C=O + [CH2]C#N,2.699
acetamido,CC(=O)NC(C=O)CC#N,CC(=O)N[CH]C=O + [CH2]C#N,2.699
4-pyridyl,N#CCC(C=O)c1ccncc1,[CH2]C#N + O=C[CH]c1ccncc1,2.868
phenoxy,N#CCC(C=O)Oc1ccccc1,[CH2]C#N + O=C[CH]Oc1ccccc1,2.908
trimethylsilyl,C[Si](C)(C)C(C=O)CC#N,C[Si](C)(C)[CH]C=O + [CH2]C#N,3.238
H,N#CCCC=O,[CH2]C#N + [CH2]C=O,3.299